# Bond dissociation enthalpies (computed, isolated molecules, 298.15 K, ±2 kJ/mol)

## O=[N+]([O-])c1cscc1-c1ccccc1

| bond | radicals formed | bond dissociation enthalpy (kJ/mol) |
| --- | --- | --- |
| C-H | O=[N+]([O-])c1[c]scc1-c1ccccc1 + [H] | 503 |
| C-C | O=[N+]([O-])c1[c]csc1 + [c]1ccccc1 | 501 |
| C-H | O=[N+]([O-])c1cs[c]c1-c1ccccc1 + [H] | 496 |
| C-H | O=[N+]([O-])c1cscc1-c1[c]cccc1 + [H] | 473 |
| C-H | O=[N+]([O-])c1cscc1-c1cc[c]cc1 + [H] | 473 |
| C-H | O=[N+]([O-])c1cscc1-c1c[c]ccc1 + [H] | 472 |
| C-N | O=[N+][O-] + [c]1cscc1-c1ccccc1 | 296 |

## O=[N+]([O-])c1cscc1C(F)(F)F

| bond | radicals formed | bond dissociation enthalpy (kJ/mol) |
| --- | --- | --- |
| C-H | O=[N+]([O-])c1[c]scc1C(F)(F)F + [H] | 506 |
| C-F | O=[N+]([O-])c1cscc1[C](F)F + [F] | 506 |
| C-H | O=[N+]([O-])c1cs[c]c1C(F)(F)F + [H] | 500 |
| C-C | O=[N+]([O-])c1[c]csc1 + F[C](F)F | 459 |
| C-N | O=[N+][O-] + FC(F)(F)c1[c]csc1 | 293 |

## O=[N+]([O-])c1cscc1C1CC1

| bond | radicals formed | bond dissociation enthalpy (kJ/mol) |
| --- | --- | --- |
| C-H | O=[N+]([O-])c1[c]scc1C1CC1 + [H] | 503 |
| C-H | O=[N+]([O-])c1cs[c]c1C1CC1 + [H] | 494 |
| C-C | O=[N+]([O-])c1[c]csc1 + [CH]1CC1 | 489 |
| C-H | O=[N+]([O-])c1cscc1C1[CH]C1 + [H] | 456 |
| C-H | O=[N+]([O-])c1cscc1[C]1CC1 + [H] | 415 |
| C-N | O=[N+][O-] + [c]1cscc1C1CC1 | 306 |

## O=[N+]([O-])c1cscc1CO

| bond | radicals formed | bond dissociation enthalpy (kJ/mol) |
| --- | --- | --- |
| C-H | O=[N+]([O-])c1[c]scc1CO + [H] | 504 |
| C-H | O=[N+]([O-])c1cs[c]c1CO + [H] | 496 |
| O-H | [O]Cc1cscc1[N+](=O)[O-] + [H] | 443 |
| C-C | O=[N+]([O-])c1[c]csc1 + [CH2]O | 441 |
| C-H | O=[N+]([O-])c1cscc1[CH]O + [H] | 352 |
| C-O | [CH2]c1cscc1[N+](=O)[O-] + [OH] | 352 |
| C-N | O=[N+][O-] + OCc1[c]csc1 | 318 |

## O=[N+]([O-])c1cscc1Cc1ccccc1

| bond | radicals formed | bond dissociation enthalpy (kJ/mol) |
| --- | --- | --- |
| C-H | O=[N+]([O-])c1[c]scc1Cc1ccccc1 + [H] | 502 |
| C-H | O=[N+]([O-])c1cs[c]c1Cc1ccccc1 + [H] | 497 |
| C-H | O=[N+]([O-])c1cscc1Cc1cc[c]cc1 + [H] | 473 |
| C-H | O=[N+]([O-])c1cscc1Cc1[c]cccc1 + [H] | 472 |
| C-H | O=[N+]([O-])c1cscc1Cc1c[c]ccc1 + [H] | 472 |
| C-C | O=[N+]([O-])c1[c]csc1 + [CH2]c1ccccc1 | 404 |
| C-C | [CH2]c1cscc1[N+](=O)[O-] + [c]1ccccc1 | 388 |
| C-H | O=[N+]([O-])c1cscc1[CH]c1ccccc1 + [H] | 354 |
| C-N | O=[N+][O-] + [c]1cscc1Cc1ccccc1 | 312 |

## O=[N+]([O-])c1cscc1Cl

| bond | radicals formed | bond dissociation enthalpy (kJ/mol) |
| --- | --- | --- |
| C-H | O=[N+]([O-])c1[c]scc1Cl + [H] | 504 |
| C-H | O=[N+]([O-])c1cs[c]c1Cl + [H] | 502 |
| C-Cl | O=[N+]([O-])c1[c]csc1 + [Cl] | 398 |
| C-N | O=[N+][O-] + Clc1[c]csc1 | 296 |

## O=[N+]([O-])c1cscc1O

| bond | radicals formed | bond dissociation enthalpy (kJ/mol) |
| --- | --- | --- |
| C-H | O=[N+]([O-])c1[c]scc1O + [H] | 504 |
| C-H | O=[N+]([O-])c1cs[c]c1O + [H] | 504 |
| C-O | O=[N+]([O-])c1[c]csc1 + [OH] | 490 |
| O-H | [O]c1cscc1[N+](=O)[O-] + [H] | 390 |
| C-N | O=[N+][O-] + Oc1[c]csc1 | 329 |

## O=[N+]([O-])c1cscc1S

| bond | radicals formed | bond dissociation enthalpy (kJ/mol) |
| --- | --- | --- |
| C-H | O=[N+]([O-])c1[c]scc1S + [H] | 503 |
| C-H | O=[N+]([O-])c1cs[c]c1S + [H] | 497 |
| C-S | O=[N+]([O-])c1[c]csc1 + [SH] | 380 |
| S-H | O=[N+]([O-])c1cscc1[S] + [H] | 348 |
| C-N | O=[N+][O-] + Sc1[c]csc1 | 308 |